Calculated heats of reaction (gas phase, 298.15 K, ±0.5 to 1.1 kcal/mol)

reaction	ΔH (kcal/mol)
CCC(CCO)OC(C)=O + water (O) -> acetic acid (CC(=O)O) + CCC(O)CCO	6.1
NCc1nc(CO)c[nH]1 + chlorine (ClCl) -> NC(Cl)c1nc(CO)c[nH]1 + hydrogen chloride (Cl)	-31.8
NCOc1cccc(CO)c1 + nitric acid (O[N+](=O)[O-]) -> NCOc1cc(CO)ccc1[N+](=O)[O-] + water (O)	-25.4
C=CC(OC(=O)CC(F)F)C(F)(F)F + hydrogen bromide (Br) -> O=C(CC(F)F)OC(CCBr)C(F)(F)F	-17.2
COCCN=C=N + methane (C) -> CCOC + CN=C=N	4.5
CS(=O)(=O)COC(=O)c1cccc(S)c1 + nitric acid (O[N+](=O)[O-]) -> CS(=O)(=O)COC(=O)c1cc(S)ccc1[N+](=O)[O-] + water (O)	-23.4
CN(C)C=CO + hydrogen bromide (Br) -> CN(C)C(Br)CO	-18.0
O=C(Cc1cc(O)ccc1CCS)c1ccn[nH]1 + methane (C) -> CCc1ccc(O)cc1CC(=O)c1ccn[nH]1 + methanethiol (CS)	5.4
CC(=O)Nc1cc2ccc(O)cc2o1 + methane (C) -> ethane (CC) + O=CNc1cc2ccc(O)cc2o1	9.1
O=C(O)CC(=O)CC(F)(F)F + methylamine (CN) -> CN=C(CC(=O)O)CC(F)(F)F + water (O)	-2.5
CCn1ccc(C(C)(c2ccccc2)S(C)(=O)=O)c1 + nitric acid (O[N+](=O)[O-]) -> CCn1cc([N+](=O)[O-])c(C(C)(c2ccccc2)S(C)(=O)=O)c1 + water (O)	-29.7
NCC(CF)c1ccc(C(F)(F)F)cc1 + chlorine (ClCl) -> NCC(CF)c1ccc(C(F)(F)F)cc1Cl + hydrogen chloride (Cl)	-28.3